# Calculated conformers (gas phase, atoms numbered as in the SMILES, hydrogens last, from a machine-learned potential, ±0.4 kJ/mol)

## CP(C)[C@@H](C=O)Cc1ccc(C#N)cc1

| conformer | shape | relative energy (kJ/mol) |
| --- | --- | --- |
| 1 | C1-P2-C4-C5 44°; P2-C4-C5-O6 95°; P2-C4-C7-C8 165°; C4-C7-C8-C9 94° | 0.0 |
| 2 | C1-P2-C4-C5 -84°; P2-C4-C5-O6 108°; P2-C4-C7-C8 164°; C4-C7-C8-C9 -83° | 2.6 |
| 3 | C1-P2-C4-C5 -48°; P2-C4-C5-O6 103°; P2-C4-C7-C8 72°; C4-C7-C8-C9 -102° | 6.7 |
| 4 | C1-P2-C4-C5 71°; P2-C4-C5-O6 -98°; P2-C4-C7-C8 180°; C4-C7-C8-C9 -73° | 8.3 |

## CP(C)C[C@@H](C=O)C(=O)O

| conformer | shape | relative energy (kJ/mol) |
| --- | --- | --- |
| 1 | C1-P2-C4-C5 -178°; P2-C4-C5-C6 178°; C4-C5-C6-O7 -105°; C4-C5-C8-O9 -57°; C5-C8-O10-H21 -180° | 0.0 |
| 2 | C1-P2-C4-C5 82°; P2-C4-C5-C6 150°; C4-C5-C6-O7 -6°; C4-C5-C8-O9 -15°; C5-C8-O10-H21 177° | 0.1 |
| 3 | C1-P2-C4-C5 -79°; P2-C4-C5-C6 -55°; C4-C5-C6-O7 142°; C4-C5-C8-O9 44°; C5-C8-O10-H21 2°; hydrogen bond O10-H···O7 1.73 Å | 0.8 |
| 4 | C1-P2-C4-C5 -82°; P2-C4-C5-C6 89°; C4-C5-C6-O7 7°; C4-C5-C8-O9 -2°; C5-C8-O10-H21 180° | 1.7 |
| 5 | C1-P2-C4-C5 42°; P2-C4-C5-C6 150°; C4-C5-C6-O7 -9°; C4-C5-C8-O9 -17°; C5-C8-O10-H21 177° | 2.5 |